# Reaction energies (calculated, isolated molecules, 298.15 K, ±3 kJ/mol)

reaction	reaction enthalpy (kJ/mol)
CC(=O)Nc1ccc(F)nc1 + nitric acid, O[N+](=O)[O-] ⇌ CC(=O)Nc1cnc(F)cc1[N+](=O)[O-] + water, O	-107.8
CC(=O)Nc1ccc(F)nc1 + water, O ⇌ acetic acid, CC(=O)O + Nc1ccc(F)nc1	7.7
CC(=O)Nc1ccc(F)nc1 + nitric acid, O[N+](=O)[O-] ⇌ CC(=O)Nc1ccc(F)nc1[N+](=O)[O-] + water, O	-118.3
CC(=O)Nc1ccc(F)nc1 + chlorine, ClCl ⇌ CC(=O)Nc1cnc(F)c(Cl)c1 + hydrogen chloride, Cl	-108.4
CC(=O)Nc1ccc(N(C)C)nc1 + chlorine, ClCl ⇌ CC(=O)Nc1cnc(N(C)C)cc1Cl + hydrogen chloride, Cl	-124.8
CC(=O)Nc1ccc(N(C)C)nc1 + methane, C ⇌ ethane, CC + CN(C)c1ccc(NC=O)cn1	35.4
CC(=O)Nc1ccc(N(C)C)nc1 + chlorine, ClCl ⇌ CC(=O)Nc1ccc(N(C)CCl)nc1 + hydrogen chloride, Cl	-140.3
CC(=O)Nc1ccc(N(C)C)nc1 + nitric acid, O[N+](=O)[O-] ⇌ CC(=O)Nc1cnc(N(C)C)c([N+](=O)[O-])c1 + water, O	-100.5
CC(=O)Nc1ccc(N)cn1 + chlorine, ClCl ⇌ Nc1ccc(NC(=O)CCl)nc1 + hydrogen chloride, Cl	-111.1
CC(=O)Nc1ccc(N)cn1 + chlorine, ClCl ⇌ CC(=O)Nc1ccc(N)c(Cl)n1 + hydrogen chloride, Cl	-134.6
CC(=O)Nc1ccc(N)cn1 + methane, C ⇌ ethane, CC + Nc1ccc(NC=O)nc1	36.3
CC(=O)Nc1ccc(N)cn1 + chlorine, ClCl ⇌ CC(=O)Nc1ncc(N)cc1Cl + hydrogen chloride, Cl	-103.8
CC(=O)Nc1ccc(N)nc1 + chlorine, ClCl ⇌ CC(=O)Nc1cnc(N)cc1Cl + hydrogen chloride, Cl	-122.6
CC(=O)Nc1ccc(N)nc1 + nitric acid, O[N+](=O)[O-] ⇌ CC(=O)Nc1ccc(N)nc1[N+](=O)[O-] + water, O	-127.9
CC(=O)Nc1ccc(N)nc1 + nitric acid, O[N+](=O)[O-] ⇌ CC(=O)Nc1cnc(N)c([N+](=O)[O-])c1 + water, O	-127.4
CC(=O)Nc1ccc(N)nc1 + chlorine, ClCl ⇌ Nc1ccc(NC(=O)CCl)cn1 + hydrogen chloride, Cl	-113.4
CC(=O)Nc1ccc(NC(C)=O)nc1 + methane, C ⇌ ethane, CC + CC(=O)Nc1ccc(NC=O)cn1	36.6
CC(=O)Nc1ccc(NC(C)=O)nc1 + nitric acid, O[N+](=O)[O-] ⇌ CC(=O)Nc1cnc(NC(C)=O)c([N+](=O)[O-])c1 + water, O	-95.4
CC(=O)Nc1ccc(NC(C)=O)nc1 + water, O ⇌ CC(=O)Nc1ccc(N)nc1 + acetic acid, CC(=O)O	7.8
CC(=O)Nc1ccc(NC(C)=O)nc1 + chlorine, ClCl ⇌ CC(=O)Nc1cc(Cl)c(NC(C)=O)cn1 + hydrogen chloride, Cl	-124.8
CC(=O)Nc1ccc(S(C)(=O)=O)nc1 + chlorine, ClCl ⇌ CC(=O)Nc1ccc(S(C)(=O)=O)nc1Cl + hydrogen chloride, Cl	-131.6
CC(=O)Nc1ccc(S(C)(=O)=O)nc1 + nitric acid, O[N+](=O)[O-] ⇌ CC(=O)Nc1cnc(S(C)(=O)=O)cc1[N+](=O)[O-] + water, O	-107.7
CC(=O)Nc1ccc(S(C)(=O)=O)nc1 + chlorine, ClCl ⇌ CS(=O)(=O)c1ccc(NC(=O)CCl)cn1 + hydrogen chloride, Cl	-110.5
CC(=O)Nc1ccc(S(C)(=O)=O)nc1 + nitric acid, O[N+](=O)[O-] ⇌ CC(=O)Nc1ccc(S(C)(=O)=O)nc1[N+](=O)[O-] + water, O	-117.0
CC(=O)Nc1ccc(S)nc1 + chlorine, ClCl ⇌ CC(=O)Nc1cnc(S)c(Cl)c1 + hydrogen chloride, Cl	-118.2
CC(=O)Nc1ccc(S)nc1 + nitric acid, O[N+](=O)[O-] ⇌ CC(=O)Nc1cnc(S)cc1[N+](=O)[O-] + water, O	-112.1
CC(=O)Nc1ccc(S)nc1 + chlorine, ClCl ⇌ O=C(CCl)Nc1ccc(S)nc1 + hydrogen chloride, Cl	-112.1
CC(=O)Nc1ccc(S)nc1 + methane, C ⇌ ethane, CC + O=CNc1ccc(S)nc1	37.0
CC(=O)Oc1ccc(Br)cn1 + chlorine, ClCl ⇌ CC(=O)Oc1cc(Cl)c(Br)cn1 + hydrogen chloride, Cl	-113.0
CC(=O)Oc1ccc(Br)cn1 + chlorine, ClCl ⇌ O=C(CCl)Oc1ccc(Br)cn1 + hydrogen chloride, Cl	-94.2
CC(=O)Oc1ccc(Br)cn1 + nitric acid, O[N+](=O)[O-] ⇌ CC(=O)Oc1ccc(Br)c([N+](=O)[O-])n1 + water, O	-94.5
CC(=O)Oc1ccc(Br)cn1 + methane, C ⇌ ethane, CC + O=COc1ccc(Br)cn1	42.0
CC(=O)Oc1ccc(C#N)nc1 + water, O ⇌ acetic acid, CC(=O)O + N#Cc1ccc(O)cn1	-14.1
CC(=O)Oc1ccc(C#N)nc1 + chlorine, ClCl ⇌ CC(=O)Oc1ccc(C#N)nc1Cl + hydrogen chloride, Cl	-121.8
CC(=O)Oc1ccc(C#N)nc1 + chlorine, ClCl ⇌ N#Cc1ccc(OC(=O)CCl)cn1 + hydrogen chloride, Cl	-90.7
CC(=O)Oc1ccc(C#N)nc1 + nitric acid, O[N+](=O)[O-] ⇌ CC(=O)Oc1cnc(C#N)cc1[N+](=O)[O-] + water, O	-92.3
CC(=O)Oc1ccc(C(C)(C)C)cn1 + methane, C ⇌ ethane, CC + CC(C)(C)c1ccc(OC=O)nc1	38.8
CC(=O)Oc1ccc(C(C)(C)C)cn1 + chlorine, ClCl ⇌ CC(=O)Oc1ncc(C(C)(C)C)cc1Cl + hydrogen chloride, Cl	-118.0
CC(=O)Oc1ccc(C(C)(C)C)cn1 + chlorine, ClCl ⇌ CC(=O)Oc1cc(Cl)c(C(C)(C)C)cn1 + hydrogen chloride, Cl	-109.2
CC(=O)Oc1ccc(C(C)(C)C)cn1 + water, O ⇌ acetic acid, CC(=O)O + CC(C)(C)c1ccc(O)nc1	-28.6
CC(=O)Oc1ccc(C(C)=O)cn1 + nitric acid, O[N+](=O)[O-] ⇌ CC(=O)Oc1ccc(C(C)=O)c([N+](=O)[O-])n1 + water, O	-94.4
CC(=O)Oc1ccc(C(C)=O)cn1 + hydrogen cyanide, C#N ⇌ CC(=O)Oc1ccc(C(C)(O)C#N)cn1	-29.6
CC(=O)Oc1ccc(C(C)=O)cn1 + nitric acid, O[N+](=O)[O-] ⇌ CC(=O)Oc1cc([N+](=O)[O-])c(C(C)=O)cn1 + water, O	-87.3
CC(=O)Oc1ccc(C(C)=O)cn1 + hydroxylamine, NO ⇌ CC(=O)Oc1ccc(C(C)=NO)cn1 + water, O	-42.9